## Reaction enthalpies from bond strengths, computed (gas phase, 298.15 K, bond dissociation enthalpies in kcal/mol, ±0.5 kcal/mol)

C=C(C)COC(=O)O + [H][H] (hydrogen) → O=CO (formic acid) + C=C(C)CO; broken C-O in C=C(C)COC(=O)O 101.6, H-H in [H][H] (hydrogen) 104.1; formed C-H in O=CO (formic acid) 98.4, O-H in C=C(C)CO 105.3; ΔH 205.7 - 203.7 = 2.0 kcal/mol

C=CC(O)c1cccs1 + BrBr (bromine) → Brc1cccs1 (2-bromothiophene) + C=CC(O)Br; broken C-C in C=CC(O)c1cccs1 88.2, Br-Br in BrBr (bromine) 46.0; formed C-Br in Brc1cccs1 (2-bromothiophene) 83.7, C-Br in C=CC(O)Br 53.4; ΔH 134.2 - 137.1 = -2.9 kcal/mol

O=CC1CNC(=O)C1 + BrBr (bromine) → Br (hydrogen bromide) + O=CC1CC(=O)N(Br)C1; broken H-N in O=CC1CNC(=O)C1 108.6, Br-Br in BrBr (bromine) 46.0; formed H-Br in Br (hydrogen bromide) 87.2, N-Br in O=CC1CC(=O)N(Br)C1 54.4; ΔH 154.6 - 141.6 = 13.0 kcal/mol

CC(=O)CCO[SiH2]CCO + ClCl (chlorine) → OCC[SiH2]OCCl + CC(=O)CCl; broken C-C in CC(=O)CCO[SiH2]CCO 84.3, Cl-Cl in ClCl (chlorine) 57.8; formed C-Cl in OCC[SiH2]OCCl 84.0, C-Cl in CC(=O)CCl 76.2; ΔH 142.1 - 160.2 = -18.1 kcal/mol